Computed bond strengths (isolated molecules, 298.15 K, from a machine-learned potential, ±0.5 kcal/mol):

**CC(O)C[N+](=O)[O-]**

bond: radicals formed | bond dissociation enthalpy (kcal/mol)
C-N: [CH2]C(C)O + O=[N+][O-] | 63.5
C-C: [CH3] (methyl radical) + O=[N+]([O-])C[CH]O | 86.6
C-C: C[CH]O + [CH2][N+](=O)[O-] | 88.6
C-H: C[C](O)C[N+](=O)[O-] + [H] (hydrogen atom) | 93.6
C-O: C[CH]C[N+](=O)[O-] + [OH] (hydroxyl radical) | 96.3
C-H: CC(O)[CH][N+](=O)[O-] + [H] (hydrogen atom) | 98.7
C-H: [CH2]C(O)C[N+](=O)[O-] + [H] (hydrogen atom) | 103.0
O-H: CC([O])C[N+](=O)[O-] + [H] (hydrogen atom) | 108.8

**C=CC1CCN(O)CC1**

N-O: C=CC1CC[N]CC1 + [OH] (hydroxyl radical) | 63.6
O-H: C=CC1CCN([O])CC1 + [H] (hydrogen atom) | 74.9
C-H: C=C[C]1CCN(O)CC1 + [H] (hydrogen atom) | 84.2
C-H: C=CC1C[CH]N(O)CC1 + [H] (hydrogen atom) | 95.7
C-C: [CH]=C (vinyl radical) + ON1CC[CH]CC1 | 100.2
C-H: C=CC1[CH]CN(O)CC1 + [H] (hydrogen atom) | 100.6
C-H: C=[C]C1CCN(O)CC1 + [H] (hydrogen atom) | 108.1
C-H: [CH]=CC1CCN(O)CC1 + [H] (hydrogen atom) | 111.2

**CNc1cnncc1O**

C-N: [CH3] (methyl radical) + [NH]c1cnncc1O | 70.6
O-H: CNc1cnncc1[O] + [H] (hydrogen atom) | 80.6
N-H: C[N]c1cnncc1O + [H] (hydrogen atom) | 86.3
C-H: [CH2]Nc1cnncc1O + [H] (hydrogen atom) | 92.1
C-N: C[NH] + Oc1[c]cnnc1 | 102.2
C-H: CNc1[c]nncc1O + [H] (hydrogen atom) | 107.9
C-H: CNc1cnn[c]c1O + [H] (hydrogen atom) | 107.9
C-O: CNc1[c]cnnc1 + [OH] (hydroxyl radical) | 110.5

**CCNCS(C)(=O)=O**

C-S: [CH2]NCC + C[S](=O)=O | 65.2
C-S: CCNC[S](=O)=O + [CH3] (methyl radical) | 66.2
C-C: [CH3] (methyl radical) + [CH2]NCS(C)(=O)=O | 82.4
C-N: [CH2]C (ethyl radical) + CS(=O)(=O)C[NH] | 84.1
C-N: CC[NH] + [CH2]S(C)(=O)=O | 86.4
C-H: CCN[CH]S(C)(=O)=O + [H] (hydrogen atom) | 88.1
C-H: C[CH]NCS(C)(=O)=O + [H] (hydrogen atom) | 93.8
N-H: CC[N]CS(C)(=O)=O + [H] (hydrogen atom) | 95.3
C-H: [CH2]CNCS(C)(=O)=O + [H] (hydrogen atom) | 102.0
C-H: [CH2]S(=O)(=O)CNCC + [H] (hydrogen atom) | 105.2